Tautomers (calculated, isolated molecules, 298.15 K, ±0.9 to 3 kJ/mol)

{"tautomer_a": "COCC(C=C(O)OC)(OC)OC", "tautomer_b": "COCC(CC(=O)OC)(OC)OC", "delta_h_a_to_b_kj_per_mol": -100, "delta_g_a_to_b_kj_per_mol": -98, "b_at_equilibrium": ">99"}
{"tautomer_a": "COCC(C=C(N)O)(OC)OC", "tautomer_b": "COCC(CC(N)=O)(OC)OC", "delta_h_a_to_b_kj_per_mol": -81, "delta_g_a_to_b_kj_per_mol": -80, "b_at_equilibrium": ">99"}
{"tautomer_a": "COCC(CC(=N)O)(OC)OC", "tautomer_b": "COCC(CC(N)=O)(OC)OC", "delta_h_a_to_b_kj_per_mol": -59, "delta_g_a_to_b_kj_per_mol": -60, "b_at_equilibrium": ">99"}
{"tautomer_a": "C=C(C)C(=N)O", "tautomer_b": "C=C(C)C(N)=O", "delta_h_a_to_b_kj_per_mol": -43, "delta_g_a_to_b_kj_per_mol": -45, "b_at_equilibrium": ">99"}
{"tautomer_a": "C=C(C)C=C(C)O", "tautomer_b": "C=C(C)CC(C)=O", "delta_h_a_to_b_kj_per_mol": -28, "delta_g_a_to_b_kj_per_mol": -32, "b_at_equilibrium": ">99"}
{"tautomer_a": "C=C(O)C=C(C)C", "tautomer_b": "C=C(C)CC(C)=O", "delta_h_a_to_b_kj_per_mol": -40, "delta_g_a_to_b_kj_per_mol": -41, "b_at_equilibrium": ">99"}
{"tautomer_a": "CC(=O)C=C(C)C", "tautomer_b": "C=C(C)CC(C)=O", "delta_h_a_to_b_kj_per_mol": 11, "delta_g_a_to_b_kj_per_mol": 13, "b_at_equilibrium": "<1"}
{"tautomer_a": "C=C(C)CC(=C)O", "tautomer_b": "C=C(C)CC(C)=O", "delta_h_a_to_b_kj_per_mol": -46, "delta_g_a_to_b_kj_per_mol": -49, "b_at_equilibrium": ">99"}
{"tautomer_a": "CC(C)=N", "tautomer_b": "C=C(C)N", "delta_h_a_to_b_kj_per_mol": 17, "delta_g_a_to_b_kj_per_mol": 18, "b_at_equilibrium": "<1"}
{"tautomer_a": "C=C(O)N=C(C)C", "tautomer_b": "C=C(C)NC(C)=O", "delta_h_a_to_b_kj_per_mol": -77, "delta_g_a_to_b_kj_per_mol": -79, "b_at_equilibrium": ">99"}
{"tautomer_a": "C=C(C)N=C(C)O", "tautomer_b": "C=C(C)NC(C)=O", "delta_h_a_to_b_kj_per_mol": -42, "delta_g_a_to_b_kj_per_mol": -45, "b_at_equilibrium": ">99"}
{"tautomer_a": "CC(=O)N=C(C)C", "tautomer_b": "C=C(C)NC(C)=O", "delta_h_a_to_b_kj_per_mol": -6, "delta_g_a_to_b_kj_per_mol": -3, "b_at_equilibrium": 79}
{"tautomer_a": "C=C(C)NC(=C)O", "tautomer_b": "C=C(C)NC(C)=O", "delta_h_a_to_b_kj_per_mol": -99, "delta_g_a_to_b_kj_per_mol": -101, "b_at_equilibrium": ">99"}
{"tautomer_a": "C=C(C)OC(=C)O", "tautomer_b": "C=C(C)OC(C)=O", "delta_h_a_to_b_kj_per_mol": -104, "delta_g_a_to_b_kj_per_mol": -107, "b_at_equilibrium": ">99"}
{"tautomer_a": "CC#CCC(C)=N", "tautomer_b": "CC#CC=C(C)N", "delta_h_a_to_b_kj_per_mol": -20, "delta_g_a_to_b_kj_per_mol": -19, "b_at_equilibrium": ">99"}
{"tautomer_a": "C=C(N)CC#CC", "tautomer_b": "CC#CC=C(C)N", "delta_h_a_to_b_kj_per_mol": -32, "delta_g_a_to_b_kj_per_mol": -32, "b_at_equilibrium": ">99"}
{"tautomer_a": "CC(=CC(=N)O)C(F)F", "tautomer_b": "CC(=CC(N)=O)C(F)F", "delta_h_a_to_b_kj_per_mol": -50, "delta_g_a_to_b_kj_per_mol": -51, "b_at_equilibrium": ">99"}
{"tautomer_a": "CC(C=C(O)O)=CCC#N", "tautomer_b": "CC(=CCC#N)CC(=O)O", "delta_h_a_to_b_kj_per_mol": -83, "delta_g_a_to_b_kj_per_mol": -86, "b_at_equilibrium": ">99"}
{"tautomer_a": "C=C(CCC(=O)O)c1ccc(N)cc1", "tautomer_b": "CC(=CCC(=O)O)c1ccc(N)cc1", "delta_h_a_to_b_kj_per_mol": -1, "delta_g_a_to_b_kj_per_mol": -2, "b_at_equilibrium": 71}
{"tautomer_a": "C=C(CC=C(O)O)c1ccc(N)cc1", "tautomer_b": "CC(=CCC(=O)O)c1ccc(N)cc1", "delta_h_a_to_b_kj_per_mol": -104, "delta_g_a_to_b_kj_per_mol": -106, "b_at_equilibrium": ">99"}
{"tautomer_a": "CC(=CC=C(O)O)c1ccc(N)cc1", "tautomer_b": "CC(=CCC(=O)O)c1ccc(N)cc1", "delta_h_a_to_b_kj_per_mol": -86, "delta_g_a_to_b_kj_per_mol": -83, "b_at_equilibrium": ">99"}
{"tautomer_a": "CC(CCC(=O)O)=C1C=CC(=N)C=C1", "tautomer_b": "CC(=CCC(=O)O)c1ccc(N)cc1", "delta_h_a_to_b_kj_per_mol": -73, "delta_g_a_to_b_kj_per_mol": -72, "b_at_equilibrium": ">99"}
{"tautomer_a": "CC(CCCO)=C1C=CC(=N)C=C1", "tautomer_b": "CC(=CCCO)c1ccc(N)cc1", "delta_h_a_to_b_kj_per_mol": -72, "delta_g_a_to_b_kj_per_mol": -73, "b_at_equilibrium": ">99"}
{"tautomer_a": "C=C(CCCO)c1ccc(N)cc1", "tautomer_b": "CC(=CCCO)c1ccc(N)cc1", "delta_h_a_to_b_kj_per_mol": -6, "delta_g_a_to_b_kj_per_mol": -8, "b_at_equilibrium": 96}